## Vibrations, calculated (isolated molecules, harmonic)

### N#C[C@](O)(F)Cc1ccc(N)cc1, C9H9FN2O

Harmonic vibrations (cm^-1): 44, 61, 66, 139, 179, 203, 264, 301, 347, 377, 389, 412, 419, 437, 490, 510, 550, 588, 598, 614, 652, 729, 783, 810, 835, 848, 863, 920, 960, 977, 1034, 1042, 1062, 1096, 1147, 1202, 1217, 1237, 1267, 1314, 1333, 1353, 1362, 1434, 1474, 1480, 1561, 1630, 1658, 1677, 2306, 3070, 3125, 3168, 3176, 3186, 3196, 3576, 3681, 3736
Zero-point energy: 4.597 eV
Entropy at 298.15 K (vibrations below 60 cm^-1 counted as 60): 451.2 J/(mol K)
Rotational constants (GHz): 2.405, 0.394, 0.374

### N#C[C@](O)(F)Cc1ccccc1, C9H8FNO

Harmonic vibrations (cm^-1): 44, 70, 79, 148, 202, 251, 291, 385, 409, 412, 428, 480, 492, 587, 603, 615, 628, 714, 750, 812, 841, 866, 919, 943, 993, 1012, 1019, 1042, 1051, 1064, 1109, 1176, 1203, 1214, 1233, 1267, 1330, 1343, 1368, 1434, 1482, 1490, 1534, 1633, 1654, 2306, 3073, 3129, 3173, 3186, 3194, 3203, 3212, 3748
Zero-point energy: 4.144 eV
Entropy at 298.15 K (vibrations below 60 cm^-1 counted as 60): 424.3 J/(mol K)
Rotational constants (GHz): 2.481, 0.536, 0.498

### N#CC(O)(O)Cc1ccc(C(F)(F)F)cc1, C10H8F3NO2

Harmonic vibrations (cm^-1): 7, 41, 43, 62, 116, 142, 175, 206, 239, 295, 307, 343, 380, 393, 402, 414, 424, 446, 510, 516, 585, 593, 596, 621, 645, 647, 745, 768, 807, 838, 862, 878, 930, 981, 997, 1011, 1040, 1085, 1092, 1131, 1134, 1181, 1209, 1211, 1234, 1259, 1326, 1340, 1354, 1358, 1365, 1427, 1451, 1484, 1560, 1629, 1670, 2296, 3077, 3133, 3182, 3200, 3212, 3216, 3766, 3810
Zero-point energy: 4.612 eV
Entropy at 298.15 K (vibrations below 60 cm^-1 counted as 60): 504.8 J/(mol K)
Rotational constants (GHz): 1.660, 0.214, 0.209